Deprotonation enthalpies, calculated (isolated molecules, 298.15 K, ±0.02 eV)

**C#CCN=C(C)OC**

ion formed: atom; deprotonation enthalpy (eV)
[C-]#CCN=C(C)OC: C; 16.279

**C#CCN=C(Cc1ccco1)OC**

[C-]#CCN=C(Cc1ccco1)OC: C; 16.099

**C=CCCC(=NCC=O)OC**

C=CCCC(=N[CH-]C=O)OC: C; 15.345